## Calculated heats of reaction (gas phase, 298.15 K, ±3 kJ/mol)

reaction,heat of reaction (kJ/mol)
COS(=O)(=O)OCc1ccc([N+](=O)[O-])cc1 + 3 [H][H] (hydrogen) ⇌ COS(=O)(=O)OCc1ccc(N)cc1 + 2 O (water),-467
COS(=O)(=O)OCc1ccc([N+](=O)[O-])cc1 + C (methane) ⇌ COS(=O)(=O)OC (dimethyl sulfate) + Cc1ccc([N+](=O)[O-])cc1,13
COS(=O)(=O)OCc1ccc([N+](=O)[O-])cc1 + O[N+](=O)[O-] (nitric acid) ⇌ COS(=O)(=O)OCc1ccc([N+](=O)[O-])c([N+](=O)[O-])c1 + O (water),-71
COS(=O)(=O)OCc1ccc([N+](=O)[O-])cc1 + ClCl (chlorine) ⇌ COS(=O)(=O)OC(Cl)c1ccc([N+](=O)[O-])cc1 + Cl (hydrogen chloride),-115
COS(=O)(=O)OCc1ccc([N+](=O)[O-])cc1 + ClCl (chlorine) ⇌ COS(=O)(=O)OCc1ccc([N+](=O)[O-])cc1Cl + Cl (hydrogen chloride),-114
COS(=O)(=O)OCc1ccc([N+](=O)[O-])cc1 + ClCl (chlorine) ⇌ O=[N+]([O-])c1ccc(COS(=O)(=O)OCCl)cc1 + Cl (hydrogen chloride),-113
COS(=O)(=O)OCc1ccc([N+](=O)[O-])cc1 + ClCl (chlorine) ⇌ COS(=O)(=O)OCc1ccc([N+](=O)[O-])c(Cl)c1 + Cl (hydrogen chloride),-85
COS(=O)(=O)OCc1ccc([N+](=O)[O-])cc1 + O (water) ⇌ COS(=O)(=O)O + O=[N+]([O-])c1ccc(CO)cc1,19
N#CCCC(=O)SCC1CCC1 + ClCl (chlorine) ⇌ N#CCCC(=O)SCC1CC(Cl)C1 + Cl (hydrogen chloride),-133
N#CCCC(=O)SCC1CCC1 + C (methane) ⇌ CC1CCC1 (methylcyclobutane) + CSC(=O)CCC#N,18
N#CCCC(=O)SCC1CCC1 + C (methane) ⇌ CC#N (acetonitrile) + CCC(=O)SCC1CCC1,4
N#CCCC(=O)SCC1CCC1 + [H][H] (hydrogen) ⇌ CCC(C)CSC(=O)CCC#N,-146
N#CCCC(=O)SCC1CCC1 + OO (hydrogen peroxide) ⇌ N#CCCC(=O)S(=O)CC1CCC1 + O (water),-174
N#CCCC(=O)SCC1CCC1 + O (water) ⇌ NC(=O)CCC(=O)SCC1CCC1,-80
N#CCCC(=O)SCC1CCC1 + [H][H] (hydrogen) ⇌ CCCCCSC(=O)CCC#N,-139
N#CCCC(=O)SCC1CCC1 + ClCl (chlorine) ⇌ N#CC(Cl)CC(=O)SCC1CCC1 + Cl (hydrogen chloride),-98
CSc1ccc2cc(O)oc2c1 + ClCl (chlorine) ⇌ Oc1cc2ccc(SCCl)cc2o1 + Cl (hydrogen chloride),-116
CSc1ccc2cc(O)oc2c1 + O[N+](=O)[O-] (nitric acid) ⇌ CSc1ccc2cc(O)oc2c1[N+](=O)[O-] + O (water),-97
CSc1ccc2cc(O)oc2c1 + ClCl (chlorine) ⇌ CSc1ccc2cc(O)oc2c1Cl + Cl (hydrogen chloride),-114
CSc1ccc2cc(O)oc2c1 + O[N+](=O)[O-] (nitric acid) ⇌ CSc1cc2oc(O)cc2cc1[N+](=O)[O-] + O (water),-110
CSc1ccc2cc(O)oc2c1 + OO (hydrogen peroxide) ⇌ CS(=O)c1ccc2cc(O)oc2c1 + O (water),-218
CSc1ccc2cc(O)oc2c1 + ClCl (chlorine) ⇌ CSc1ccc2c(Cl)c(O)oc2c1 + Cl (hydrogen chloride),-109